Bond dissociation enthalpy by substituent, computed (isolated molecules, 298.15 K, machine-learned potential, ±0.5 kcal/mol)

substituent	molecule	product	bond dissociation enthalpy (kcal/mol)
carbamoyl	CCNC(=O)NCC(N)=O	CCN[C]=O + [NH]CC(N)=O	93.4
H	CCNC(=O)NC	CCN[C]=O + C[NH]	93.4
cyclopropyl	CCNC(=O)NCC1CC1	CCN[C]=O + [NH]CC1CC1	93.6
ethyl	CCCNC(=O)NCC	CCC[NH] + CCN[C]=O	93.7
aminomethyl	CCNC(=O)NCCN	CCN[C]=O + [NH]CCN	93.9
amino	CCNC(=O)NCN	CCN[C]=O + [NH]CN	94.1
hydroxymethyl	CCNC(=O)NCCO	CCN[C]=O + [NH]CCO	94.2
phenyl	CCNC(=O)NCc1ccccc1	CCN[C]=O + [NH]Cc1ccccc1	94.4
mercapto	CCNC(=O)NCS	CCN[C]=O + [NH]CS	94.6
nitro	CCNC(=O)NC[N+](=O)[O-]	CCN[C]=O + [NH]C[N+](=O)[O-]	94.8
benzyl	CCNC(=O)NCCc1ccccc1	CCN[C]=O + [NH]CCc1ccccc1	95.4
acetamido	CCNC(=O)NCNC(C)=O	CCN[C]=O + CC(=O)NC[NH]	97.7

substituent	molecule	product	bond dissociation enthalpy (kcal/mol)
methoxy	COc1ccc2ccc(F)cc2n1	COc1ccc2ccc(F)[c]c2n1 + [H]	117.5
cyclopropyl	Fc1ccc2ccc(C3CC3)nc2c1	Fc1[c]c2nc(C3CC3)ccc2cc1 + [H]	117.5
isopropyl	CC(C)c1ccc2ccc(F)cc2n1	CC(C)c1ccc2ccc(F)[c]c2n1 + [H]	117.5
methyl	Cc1ccc2ccc(F)cc2n1	Cc1ccc2ccc(F)[c]c2n1 + [H]	117.6
ethyl	CCc1ccc2ccc(F)cc2n1	CCc1ccc2ccc(F)[c]c2n1 + [H]	117.6
vinyl	C=Cc1ccc2ccc(F)cc2n1	C=Cc1ccc2ccc(F)[c]c2n1 + [H]	117.6
acetyl	CC(=O)c1ccc2ccc(F)cc2n1	CC(=O)c1ccc2ccc(F)[c]c2n1 + [H]	117.7
carboxy	O=C(O)c1ccc2ccc(F)cc2n1	O=C(O)c1ccc2ccc(F)[c]c2n1 + [H]	117.8
ethynyl	C#Cc1ccc2ccc(F)cc2n1	C#Cc1ccc2ccc(F)[c]c2n1 + [H]	117.9
formyl	O=Cc1ccc2ccc(F)cc2n1	O=Cc1ccc2ccc(F)[c]c2n1 + [H]	117.9
methylsulfonyl	CS(=O)(=O)c1ccc2ccc(F)cc2n1	CS(=O)(=O)c1ccc2ccc(F)[c]c2n1 + [H]	117.9
cyano	N#Cc1ccc2ccc(F)cc2n1	N#Cc1ccc2ccc(F)[c]c2n1 + [H]	118.2

substituent	molecule	product	bond dissociation enthalpy (kcal/mol)
dimethylamino	CN(C)c1nc2ccc(CO)cc2[nH]1	CN(C)C1=Nc2ccc(CO)cc2[N]1 + [H]	83.5
mercapto	OCc1ccc2nc(S)[nH]c2c1	OCc1ccc2c(c1)[N]C(S)=N2 + [H]	93.3
hydroxy	OCc1ccc2nc(O)[nH]c2c1	OCc1ccc2c(c1)[N]C(O)=N2 + [H]	93.9
phenyl	OCc1ccc2nc(-c3ccccc3)[nH]c2c1	OCc1ccc2c(c1)[N]C(c1ccccc1)=N2 + [H]	95.0
vinyl	C=Cc1nc2ccc(CO)cc2[nH]1	C=CC1=Nc2ccc(CO)cc2[N]1 + [H]	95.7
chloro	OCc1ccc2nc(Cl)[nH]c2c1	OCc1ccc2c(c1)[N]C(Cl)=N2 + [H]	97.1
isopropyl	CC(C)c1nc2ccc(CO)cc2[nH]1	CC(C)C1=Nc2ccc(CO)cc2[N]1 + [H]	97.7
methyl	Cc1nc2ccc(CO)cc2[nH]1	CC1=Nc2ccc(CO)cc2[N]1 + [H]	98.9
acetoxy	CC(=O)Oc1nc2ccc(CO)cc2[nH]1	CC(=O)OC1=Nc2ccc(CO)cc2[N]1 + [H]	99.0
benzyl	OCc1ccc2nc(Cc3ccccc3)[nH]c2c1	OCc1ccc2c(c1)[N]C(Cc1ccccc1)=N2 + [H]	99.0
aminomethyl	NCc1nc2ccc(CO)cc2[nH]1	NCC1=Nc2ccc(CO)cc2[N]1 + [H]	99.7
carbamoyl	NC(=O)c1nc2ccc(CO)cc2[nH]1	NC(=O)C1=Nc2ccc(CO)cc2[N]1 + [H]	106.2